Reaction energies, calculated (gas phase, 298.15 K, ±0.6 kcal/mol):

reaction: type; ΔH (kcal/mol)
NCC=Cc1ccccc1 + methane, C -> CC=Cc1ccccc1 + methylamine, CN: exchange of groups with methane; 4.1
NCC=Cc1ccccc1 + water, O -> NCC(O)Cc1ccccc1: addition of water to the C=C bond; -11.2
C#CCC(=O)S + hydrogen, [H][H] -> C=CCC(=O)S: hydrogenation of the C#C bond to C=C; -41.4
C#CCC(=O)S + methane, C -> acetylene, C#C + CCC(=O)S: exchange of groups with methane; 4.2